## Electron affinities of radicals, calculated (isolated molecules, 298.15 K, ±0.02 eV)

radical: anion | electron affinity (eV)
[NH]Cc1cc(CO)ccn1: [NH-]Cc1cc(CO)ccn1 | 1.216
NC(=O)[CH]CCc1ccco1: NC(=O)[CH-]CCc1ccco1 | 1.611
CN(C)C1C[C](C(C)(C)C)C(=O)O1: CN(C)C1C[C-](C(C)(C)C)C(=O)O1 | 1.720
NCc1cc(C[O])ccn1: NCc1cc(C[O-])ccn1 | 2.478
[NH]C(=O)CCCc1ccco1: [NH-]C(=O)CCCc1ccco1 | 2.951